Calculated positions (bohr) and forces (hartree/bohr, ±0.00018), distorted molecules. Atoms in the order of the SMILES, hydrogens last

## C[Si](C)(C)N(CN)C(=O)O

Energy above the relaxed shape: 0.1332 hartree

atom	x (bohr)	y (bohr)	z (bohr)	Fx (hartree/bohr)	Fy (hartree/bohr)	Fz (hartree/bohr)
C1	-1.879	-3.266	1.777	0.0219	-0.0248	-0.0444
Si2	-1.491	-0.654	-0.551	0.0039	0.0069	0.0715
C3	-3.637	1.883	0.664	-0.0086	-0.0261	-0.0886
C4	-1.892	-1.661	-3.623	-0.1083	-0.0212	-0.0892
N5	1.742	0.248	-0.126	-0.0592	0.0304	-0.0497
C6	3.587	-0.751	1.510	0.0271	-0.0309	0.0024
N7	3.935	0.734	3.650	0.0813	-0.0145	-0.0271
C8	2.383	2.321	-1.361	0.1702	0.0812	-0.0248
O9	4.791	3.424	-1.258	-0.1126	-0.0581	0.0101
O10	0.966	3.422	-3.131	-0.0867	-0.0916	0.0503
H11	-3.721	-4.044	1.680	-0.0221	-0.0051	-0.0010
H12	-0.606	-4.879	1.287	-0.0069	0.0108	0.0042
H13	-1.514	-2.771	3.637	0.0077	0.0128	0.0366
H14	-3.108	2.389	2.371	0.0274	0.0273	0.0850
H15	-3.781	3.471	-0.548	0.0129	0.0223	-0.0118
H16	-5.572	1.418	0.693	-0.0242	-0.0222	0.0062
H17	-2.129	-0.278	-5.243	0.0093	-0.0102	0.0247
H18	-4.492	-2.466	-3.630	0.0731	0.0221	0.0051
H19	-1.071	-3.330	-4.441	0.0105	-0.0065	0.0056
H20	5.393	-0.926	0.397	-0.0179	-0.0003	0.0151
H21	2.854	-2.626	2.082	0.0112	0.0083	-0.0039
H22	2.585	0.756	4.755	-0.0703	0.0073	0.0598
H23	4.877	2.323	3.393	0.0026	0.0152	-0.0039
H24	1.805	4.660	-3.895	0.0577	0.0668	-0.0322

## C[Si](C)(C)[C@H](Cl)CC#N

Energy above the relaxed shape: 0.3323 hartree

atom	x (bohr)	y (bohr)	z (bohr)	Fx (hartree/bohr)	Fy (hartree/bohr)	Fz (hartree/bohr)
C1	-3.092	0.327	2.148	0.0525	-0.0159	0.1142
Si2	0.114	0.903	0.979	0.0009	-0.0494	-0.0214
C3	2.735	-0.974	2.683	0.0482	0.3914	0.0019
C4	0.815	4.158	0.899	0.0328	0.0227	-0.1371
C5	-0.002	-0.132	-2.690	0.0247	0.0354	-0.0085
Cl6	-2.442	2.028	-4.062	0.0129	-0.0114	0.0027
C7	-1.073	-3.104	-3.379	0.1287	0.0525	0.2357
C8	1.138	-4.299	-2.063	0.0659	-0.1696	-0.0360
N9	2.560	-6.244	-2.062	-0.0829	0.1365	0.0134
H10	-4.451	1.249	1.343	-0.0770	0.0601	-0.0604
H11	-3.743	-1.529	2.308	-0.0025	-0.0379	-0.0042
H12	-3.459	0.966	4.326	0.0203	-0.0101	-0.0458
H13	2.293	-2.482	2.869	-0.0860	-0.3417	0.0421
H14	2.551	0.179	5.003	0.0197	-0.0350	-0.0747
H15	4.278	-0.529	1.377	0.0102	-0.0053	0.0217
H16	2.806	4.550	-0.246	-0.0519	-0.0064	0.0333
H17	0.711	5.107	2.441	0.0187	0.0500	0.1213
H18	-0.671	5.494	0.074	0.0147	-0.0296	-0.0151
H19	2.122	0.605	-3.808	-0.0666	-0.0331	0.0306
H20	-0.772	-2.834	-4.986	0.0212	0.0080	-0.2607
H21	-2.556	-3.062	-2.330	-0.1045	-0.0112	0.0471

## C=CC[C@H]1COC(=O)[C@@H]1O

Energy above the relaxed shape: 0.0173 hartree

atom	x (bohr)	y (bohr)	z (bohr)	Fx (hartree/bohr)	Fy (hartree/bohr)	Fz (hartree/bohr)
C1	2.985	-2.909	4.234	0.0077	0.0000	0.0417
C2	2.575	-2.815	1.848	-0.0084	-0.0224	-0.0745
C3	2.259	-0.515	0.314	0.0299	0.0417	-0.0097
C4	-0.309	-0.255	-0.906	-0.0023	0.0432	0.0369
C5	-2.465	-0.080	1.106	0.0327	0.0446	-0.0181
O6	-4.423	1.228	-0.210	-0.0318	0.0025	-0.0004
C7	-3.612	2.475	-2.269	0.0458	-0.0186	0.0289
O8	-4.850	3.496	-3.802	-0.0285	0.0147	-0.0203
C9	-0.725	2.286	-2.331	-0.0159	-0.0420	-0.0129
O10	0.142	2.195	-4.842	-0.0008	0.0075	-0.0001
H11	3.164	-4.668	5.138	0.0027	-0.0182	0.0128
H12	3.209	-1.261	5.353	0.0002	0.0134	0.0086
H13	2.453	-4.597	0.727	-0.0007	0.0121	0.0121
H14	2.701	1.195	1.535	-0.0106	-0.0167	-0.0110
H15	3.706	-0.319	-1.253	-0.0125	-0.0104	0.0163
H16	-0.652	-1.757	-2.136	-0.0078	-0.0250	-0.0228
H17	-3.137	-1.815	1.740	-0.0135	-0.0286	0.0086
H18	-1.901	1.114	2.759	-0.0013	-0.0109	-0.0125
H19	0.046	3.796	-1.249	0.0106	0.0171	0.0083
H20	-1.059	3.107	-5.896	0.0046	-0.0039	0.0082